# Isomers (computed, gas phase, 298.15 K)

## C16H14BrN (±0.8 kcal/mol)

| isomer | relative enthalpy (kcal/mol) |
| --- | --- |
| N#Cc1ccc([C@H](Br)CCc2ccccc2)cc1 | 2.1 |
| Cc1ccc(C[C@H](Br)c2ccc(C#N)cc2)cc1 | 0.0 |
| N#Cc1ccc(C[C@H](Br)Cc2ccccc2)cc1 | 1.2 |

## C12H16OS2 (±0.2 kcal/mol)

| isomer | relative enthalpy (kcal/mol) |
| --- | --- |
| O[C@H]1[C@H]2CS[C@@H]2C[C@H]1C#C[C@@H]1CCCS1 | 0.0 |
| O[C@H]1[C@H]2CS[C@@H]2C[C@H]1C#C[C@H]1CCCS1 | 0.3 |
| O[C@H]1[C@@H]2CS[C@H]2C[C@H]1C#C[C@H]1CCCS1 | 0.6 |
| O[C@H]1[C@@H]2CS[C@H]2C[C@@H]1C#C[C@H]1CCCS1 | 1.7 |

## C5H5N5O2 (±0.5 kcal/mol)

| isomer | relative enthalpy (kcal/mol) |
| --- | --- |
| NC(=O)c1cnc(C(N)=O)nn1 | 0.0 |
| NC(=O)c1nncnc1/C=N/O | 52.7 |
| C#C[C@H](O)n1nnc(C(N)=O)n1 | 63.1 |
| c1nc(COc2nnco2)n[nH]1 | 35.1 |
| N#Cc1nncn1C(=O)NCO | 15.0 |

## C10H12O3 (±0.6 kcal/mol)

| isomer | relative enthalpy (kcal/mol) |
| --- | --- |
| COC(=O)COc1cccc(C)c1 | 5.5 |
| CC(=O)COc1cccc(CO)c1 | 14.7 |
| CCOc1cccc(C(=O)OC)c1 | 0.0 |

## C5H9FO3 (±0.4 kcal/mol)

| isomer | relative enthalpy (kcal/mol) |
| --- | --- |
| O=C(CCCO)[C@H](O)F | 0.0 |
| CO[C@H](O)C(=O)CCF | 10.5 |

## C13H15N (±0.6 kcal/mol)

| isomer | relative enthalpy (kcal/mol) |
| --- | --- |
| CC/C=C/C=C/C=C/c1ccncc1 | 0.0 |
| Nc1ccc(C=C=CCC2CC2)cc1 | 21.1 |
| C(=CCc1ccncc1)=CC1CCC1 | 27.4 |
| NC/C=C/C=C/C=C/c1ccccc1 | 0.4 |
| Nc1ccc(CC=C=CC2CC2)cc1 | 24.6 |